Calculated conformers of O=C(Oc1ccc(Cl)[nH]1)c1ccc2c(c1)[C@H]1CCC[C@H]1CN2 (gas phase, atoms numbered as in the SMILES, hydrogens last, ±0.004 eV)

conformer: shape, ΔE (eV)
1: O1-C2-O3-C4 -1°; C2-O3-C4-C5 -177°; O1-C2-C10-C11 0°; hydrogen bond N9-H···O1 2.01 Å, 0.000
2: O1-C2-O3-C4 -1°; C2-O3-C4-C5 178°; O1-C2-C10-C11 178°; hydrogen bond N9-H···O1 2.02 Å, 0.013
3: O1-C2-O3-C4 -1°; C2-O3-C4-C5 -176°; O1-C2-C10-C11 -179°; hydrogen bond N9-H···O1 2.02 Å, 0.014
4: O1-C2-O3-C4 -1°; C2-O3-C4-C5 -177°; O1-C2-C10-C11 0°; hydrogen bond N9-H···O1 2.02 Å, 0.014
5: O1-C2-O3-C4 0°; C2-O3-C4-C5 178°; O1-C2-C10-C11 -179°; hydrogen bond N9-H···O1 2.00 Å, 0.019